Vibrations of CC(=O)N[C@H]1CSCC[C@]2(N(N)C=O)COCS[C@@H]12, C11H19N3O3S2, calculated (isolated molecules, harmonic)

Vibrational wavenumbers, cm⁻¹: 36, 54, 67, 71, 88, 115, 118, 147, 150, 178, 206, 228, 234, 253, 267, 272, 284, 312, 323, 353, 382, 401, 422, 429, 458, 486, 519, 545, 578, 613, 622, 667, 674, 693, 706, 725, 742, 766, 798, 848, 865, 912, 936, 943, 957, 977, 985, 1005, 1021, 1023, 1033, 1060, 1081, 1090, 1122, 1139, 1153, 1166, 1210, 1232, 1258, 1266, 1270, 1279, 1292, 1293, 1324, 1334, 1340, 1348, 1358, 1374, 1383, 1388, 1400, 1409, 1412, 1438, 1462, 1480, 1480, 1489, 1493, 1494, 1507, 1544, 1654, 1732, 1744, 2978, 2984, 3004, 3016, 3046, 3048, 3056, 3059, 3063, 3090, 3116, 3118, 3133, 3139, 3148, 3160, 3472, 3576, 3582
Zero-point energy: 8.541 eV
Entropy at 298.15 K (vibrations below 60 cm^-1 counted as 60): 586.2 J/(mol K)
Rotational constants (GHz): 0.454, 0.296, 0.227